Calculated tautomeric equilibria (gas phase, 298.15 K, ±0.02 eV)

tautomer A: tautomer B; ΔH (A to B) (eV); ΔG (A to B) (eV)
CC(=O)CSCCc1ccccc1: CC(O)=CSCCc1ccccc1; 0.234; 0.268
CC(=O)CSCCc1ccccc1: C=C(O)CSCCc1ccccc1; 0.490; 0.531
COC(=O)CCC(C)N: COC(O)=CCC(C)N; 0.991; 0.998
CN(C)CC(N=O)P(C)C: CN(C)CC(=NO)P(C)C; -0.684; -0.668